Computed bond strengths of COC(=O)CC(C)(C)[N+](=O)[O-] (isolated molecules, 298.15 K, from a machine-learned potential, ±2 kJ/mol)

bond,radicals formed,bond dissociation enthalpy (kJ/mol)
C-O,[CH3] + CC(C)(CC([O])=O)[N+](=O)[O-],374
C-O,C[O] + CC(C)(C[C]=O)[N+](=O)[O-],424
C-C,CO[C]=O + [CH2]C(C)(C)[N+](=O)[O-],393
C-C,[CH2]C(=O)OC + C[C](C)[N+](=O)[O-],331
C-C,COC(=O)C[C](C)[N+](=O)[O-] + [CH3],356
C-H,[CH2]OC(=O)CC(C)(C)[N+](=O)[O-] + [H],418
C-H,COC(=O)[CH]C(C)(C)[N+](=O)[O-] + [H],404
C-H,[CH2]C(C)(CC(=O)OC)[N+](=O)[O-] + [H],431
C-N,COC(=O)C[C](C)C + O=[N+][O-],255